**Conformers (calculated, isolated molecules, atoms numbered as in the SMILES, hydrogens last, from a machine-learned potential, ±0.004 eV)**

CCc1cccc(CCC#N)c1:

| conformer | shape | relative energy (eV) |
| --- | --- | --- |
| 1 | C1-C2-C3-C4 92°; C6-C7-C8-C9 -90°; C7-C8-C9-C10 -64° | 0.000 |
| 2 | C1-C2-C3-C4 -92°; C6-C7-C8-C9 -90°; C7-C8-C9-C10 -65° | 0.013 |
| 3 | C1-C2-C3-C4 -91°; C6-C7-C8-C9 -89°; C7-C8-C9-C10 -180° | 0.015 |
| 4 | C1-C2-C3-C4 -86°; C6-C7-C8-C9 -90°; C7-C8-C9-C10 179° | 0.016 |
| 5 | C1-C2-C3-C4 89°; C6-C7-C8-C9 -87°; C7-C8-C9-C10 180° | 0.016 |

CCc1cccc(CCC(C)=O)c1:

| conformer | shape | relative energy (eV) |
| --- | --- | --- |
| 1 | C1-C2-C3-C4 -94°; C6-C7-C8-C9 83°; C7-C8-C9-C10 73°; C8-C9-C10-C11 -159° | 0.000 |
| 2 | C1-C2-C3-C4 -92°; C6-C7-C8-C9 84°; C7-C8-C9-C10 62°; C8-C9-C10-C11 -115° | 0.000 |
| 3 | C1-C2-C3-C4 -92°; C6-C7-C8-C9 -84°; C7-C8-C9-C10 -64°; C8-C9-C10-C11 118° | 0.010 |
| 4 | C1-C2-C3-C4 -100°; C6-C7-C8-C9 93°; C7-C8-C9-C10 -74°; C8-C9-C10-C11 156° | 0.014 |
| 5 | C1-C2-C3-C4 -90°; C6-C7-C8-C9 93°; C7-C8-C9-C10 180°; C8-C9-C10-C11 180° | 0.023 |

CCc1cccc(CCC(C)C)c1:

| conformer | shape | relative energy (eV) |
| --- | --- | --- |
| 1 | C1-C2-C3-C4 -94°; C6-C7-C8-C9 68°; C7-C8-C9-C10 60°; C8-C9-C10-C11 -175° | 0.000 |
| 2 | C1-C2-C3-C4 92°; C6-C7-C8-C9 71°; C7-C8-C9-C10 60°; C8-C9-C10-C11 -174° | 0.004 |
| 3 | C1-C2-C3-C4 -90°; C6-C7-C8-C9 -110°; C7-C8-C9-C10 62°; C8-C9-C10-C11 -175° | 0.006 |
| 4 | C1-C2-C3-C4 -79°; C6-C7-C8-C9 -104°; C7-C8-C9-C10 61°; C8-C9-C10-C11 -173° | 0.007 |
| 5 | C1-C2-C3-C4 -89°; C6-C7-C8-C9 91°; C7-C8-C9-C10 -175°; C8-C9-C10-C11 -62° | 0.015 |

CCc1cccc(CCC(F)(F)F)c1:

| conformer | shape | relative energy (eV) |
| --- | --- | --- |
| 1 | C1-C2-C3-C4 -90°; C6-C7-C8-C9 -90°; C7-C8-C9-C10 180°; C8-C9-C10-F11 -60° | 0.000 |
| 2 | C1-C2-C3-C4 -84°; C6-C7-C8-C9 93°; C7-C8-C9-C10 -179°; C8-C9-C10-F11 -179° | 0.001 |
| 3 | C1-C2-C3-C4 -82°; C6-C7-C8-C9 -84°; C7-C8-C9-C10 176°; C8-C9-C10-F11 179° | 0.002 |
| 4 | C1-C2-C3-C4 -164°; C6-C7-C8-C9 89°; C7-C8-C9-C10 -179°; C8-C9-C10-F11 180° | 0.037 |
| 5 | C1-C2-C3-C4 2°; C6-C7-C8-C9 92°; C7-C8-C9-C10 -178°; C8-C9-C10-F11 -179° | 0.037 |

CCc1cccc(CCC(N)=O)c1:

| conformer | shape | relative energy (eV) |
| --- | --- | --- |
| 1 | C1-C2-C3-C4 -95°; C6-C7-C8-C9 88°; C7-C8-C9-C10 65°; C8-C9-C10-N11 -124°; C9-C10-N11-H26 172° | 0.000 |
| 2 | C1-C2-C3-C4 -96°; C6-C7-C8-C9 -90°; C7-C8-C9-C10 -67°; C8-C9-C10-N11 127°; C9-C10-N11-H26 -16° | 0.009 |
| 3 | C1-C2-C3-C4 -86°; C6-C7-C8-C9 -92°; C7-C8-C9-C10 65°; C8-C9-C10-N11 -123°; C9-C10-N11-H26 16° | 0.015 |
| 4 | C1-C2-C3-C4 91°; C6-C7-C8-C9 88°; C7-C8-C9-C10 -67°; C8-C9-C10-N11 129°; C9-C10-N11-H26 -173° | 0.016 |
| 5 | C1-C2-C3-C4 95°; C6-C7-C8-C9 -94°; C7-C8-C9-C10 64°; C8-C9-C10-N11 -119°; C9-C10-N11-H26 170° | 0.017 |

CCc1cccc(CCF)c1:

| conformer | shape | relative energy (eV) |
| --- | --- | --- |
| 1 | C1-C2-C3-C4 -90°; C6-C7-C8-C9 -90°; C7-C8-C9-F10 180° | 0.000 |
| 2 | C1-C2-C3-C4 -89°; C6-C7-C8-C9 89°; C7-C8-C9-F10 -180° | 0.000 |
| 3 | C1-C2-C3-C4 97°; C6-C7-C8-C9 -85°; C7-C8-C9-F10 66° | 0.025 |
| 4 | C1-C2-C3-C4 -85°; C6-C7-C8-C9 90°; C7-C8-C9-F10 -66° | 0.025 |
| 5 | C1-C2-C3-C4 -14°; C6-C7-C8-C9 -88°; C7-C8-C9-F10 180° | 0.038 |